## Isomers, computed (isolated molecules, 298.15 K)

### C5H7NO3 (±1.7 kJ/mol)

isomer	ΔH relative to the lowest isomer listed (kJ/mol)
C[C@H]1C(=O)NC(=O)[C@@H]1O	0
O=C1C[C@H](CO)C(=O)N1	1
CO[C@H]1CC(=O)NC1=O	56
O=C(O)CC1=NCCO1	66
C=C[C@H](NC=O)C(=O)O	77
CC(=O)O[C@H]1CNC1=O	106
COC(=O)[C@H]1CC(=O)N1	109
CC(=O)OC1=NCCO1	115
COC(=O)C1=NCCO1	151
O=C1N[C@H](O)[C@@H]1[C@H]1CO1	226
C#CCN[C@H](O)C(=O)O	240
O=C1CCC[C@H]1[N+](=O)[O-]	350

### C19H33NOS2 (±4 kJ/mol)

isomer	ΔH relative to the lowest isomer listed (kJ/mol)
CS[C@H]1CC[C@H]2C[C@H]3CCC[C@@H]3OCC[C@@]2(C[C@@H]2CSCN2)C1	0
C=C[C@H]1C[C@](CN)(O[C@H]2CCCCC[C@H]3CCSCC[C@H]32)CS1	76
C[C@H]1SCC[C@H]1O[C@@H]1CC[C@@H](N(C)[C@H]2CCS[C@H]3C[C@H]3C2)CC1	100

### C7H9NO4 (±2 kJ/mol)

isomer	ΔH relative to the lowest isomer listed (kJ/mol)
NCOC(=O)OCc1ccco1	0
CC(=O)NC(=O)CC(=O)[C@H]1CO1	15
NC(=O)CC(=O)/C=C(\O)[C@H]1CO1	28
C#C[C@H](N)C(=O)OCC(=O)OC	127
O=C(O)CC(=O)O/N=C/C1CC1	127
CC(=O)[C@H]1CC[C@H]([N+](=O)[O-])C1=O	216

### C13H19N3OS (±1.2 kJ/mol)

isomer	ΔH relative to the lowest isomer listed (kJ/mol)
O=C(N[C@H]1CCC[C@H]2CNCC[C@@H]21)c1ccns1	0
O=C(N[C@H]1CCC[C@@H]2CNCC[C@H]21)c1ccns1	5
O=C(N[C@H]1CCC[C@@H]2CNCC[C@@H]21)c1ccns1	10
O=C(N[C@H]1CCC[C@H]2CNCC[C@H]21)c1ccns1	10